Calculated enthalpies of homolysis (isolated molecules, 298.15 K, some bonds left out, from a machine-learned potential, ±0.5 kcal/mol)

CSC(O)=CC(=O)CCCO:

bond: radicals formed; enthalpy of homolysis (kcal/mol)
C-S: [CH3] + O=C(C=C(O)[S])CCCO; 72.6
C-C: [CH2]CC(=O)C=C(O)SC + [CH2]O; 87.7
C-C: CSC(O)=C[C]=O + [CH2]CCO; 90.7
C-H: CSC(O)=CC(=O)[CH]CCO + [H]; 91.4
O-H: CSC([O])=CC(=O)CCCO + [H]; 92.2
C-H: CSC(O)=CC(=O)CC[CH]O + [H]; 93.1
C-O: [CH2]CCC(=O)C=C(O)SC + [OH]; 95.5
C-H: [CH2]SC(O)=CC(=O)CCCO + [H]; 95.7
C-H: CSC(O)=CC(=O)C[CH]CO + [H]; 98.2
O-H: CSC(O)=CC(=O)CCC[O] + [H]; 105.0
C-C: [CH]=C(O)SC + O=[C]CCCO; 111.2
C-O: CS[C]=CC(=O)CCCO + [OH]; 114.8
C-H: CSC(O)=[C]C(=O)CCCO + [H]; 117.8

CC(=O)CNC(=O)c1cccc(CN)c1:

C-N: [CH2]c1cccc(C(=O)NCC(C)=O)c1 + [NH2]; 73.5
C-C: C[C]=O + [CH2]NC(=O)c1cccc(CN)c1; 77.9
C-H: CC(=O)CNC(=O)c1cccc([CH]N)c1 + [H]; 80.1
C-H: CC(=O)[CH]NC(=O)c1cccc(CN)c1 + [H]; 80.9
C-C: [CH3] + NCc1cccc(C(=O)NC[C]=O)c1; 87.6
C-N: [CH2]C(C)=O + [NH]C(=O)c1cccc(CN)c1; 90.3
C-C: CC(=O)CNC(=O)c1c[c]ccc1 + [CH2]N; 95.5
C-H: [CH2]C(=O)CNC(=O)c1cccc(CN)c1 + [H]; 96.3
C-N: CC(=O)C[NH] + NCc1cccc([C]=O)c1; 97.4
N-H: CC(=O)CNC(=O)c1cccc(C[NH])c1 + [H]; 99.9
C-C: CC(=O)CN[C]=O + NCc1c[c]ccc1; 102.2
N-H: CC(=O)C[N]C(=O)c1cccc(CN)c1 + [H]; 108.1
C-H: CC(=O)CNC(=O)c1[c]c(CN)ccc1 + [H]; 111.1
C-H: CC(=O)CNC(=O)c1[c]ccc(CN)c1 + [H]; 111.3
C-H: CC(=O)CNC(=O)c1c[c]cc(CN)c1 + [H]; 112.6
C-H: CC(=O)CNC(=O)c1cc[c]c(CN)c1 + [H]; 112.9

CCC(=O)C=CO:

C-C: [CH3] + [CH2]C(=O)C=CO; 84.2
C-C: [CH2]C + O=[C]C=CO; 88.1
C-H: C[CH]C(=O)C=CO + [H]; 90.7
O-H: CCC(=O)C=C[O] + [H]; 94.3
C-H: [CH2]CC(=O)C=CO + [H]; 101.7
C-C: CC[C]=O + [CH]=CO; 107.4
C-H: CCC(=O)[C]=CO + [H]; 116.1
C-O: [CH]=CC(=O)CC + [OH]; 119.3